Proton affinities of COc1ccc(C2=NOCC2)cc1 (computed, gas phase, 298.15 K, ±2 kJ/mol):

ion formed                atom  proton affinity (kJ/mol)
COc1ccc(C2=[NH+]OCC2)cc1  N     921.7
COc1ccc(C2=N[OH+]CC2)cc1  O     826.1
C[OH+]c1ccc(C2=NOCC2)cc1  O     779.8